Vibrations (calculated, gas phase, harmonic)

**CC(C)(C)C(C)(C)C, C8H18**

Harmonic vibrations (cm^-1): 105, 222, 249, 250, 272, 285, 286, 312, 312, 374, 374, 384, 388, 388, 471, 471, 476, 654, 813, 904, 944, 944, 954, 955, 955, 967, 1019, 1019, 1067, 1067, 1215, 1222, 1222, 1285, 1285, 1301, 1396, 1397, 1406, 1406, 1419, 1439, 1484, 1490, 1490, 1496, 1496, 1497, 1511, 1511, 1523, 1524, 1524, 1533, 3030, 3031, 3033, 3034, 3034, 3041, 3098, 3099, 3101, 3102, 3106, 3109, 3110, 3118, 3119, 3120, 3121, 3122
Zero-point energy: 643 kJ/mol
Entropy at 298.15 K (vibrations below 60 cm^-1 counted as 60): 378.2 J/(mol K)
Rotational constants (GHz): 2.344, 1.685, 1.685

**CC(C)(C)C(C)(C)CC1CC1, C11H22**

Harmonic vibrations (cm^-1): 57, 90, 128, 147, 236, 243, 261, 264, 290, 300, 314, 323, 353, 367, 376, 388, 403, 424, 469, 473, 525, 687, 778, 800, 829, 842, 892, 901, 934, 946, 949, 954, 961, 990, 1003, 1018, 1043, 1050, 1057, 1076, 1110, 1145, 1183, 1205, 1214, 1221, 1233, 1266, 1275, 1285, 1318, 1348, 1396, 1403, 1405, 1414, 1427, 1435, 1472, 1481, 1488, 1489, 1496, 1497, 1505, 1513, 1516, 1520, 1520, 1527, 1531, 3021, 3031, 3033, 3035, 3037, 3043, 3066, 3099, 3100, 3106, 3110, 3110, 3115, 3118, 3120, 3121, 3125, 3138, 3143, 3168, 3223, 3237
Zero-point energy: 809 kJ/mol
Entropy at 298.15 K (vibrations below 60 cm^-1 counted as 60): 456.7 J/(mol K)
Rotational constants (GHz): 1.891, 0.649, 0.630

**CC(C)(C)C(C)(C)CCO, C9H20O**

Harmonic vibrations (cm^-1): 81, 102, 140, 161, 234, 256, 264, 271, 287, 296, 315, 322, 334, 364, 374, 385, 389, 412, 470, 483, 532, 695, 796, 821, 901, 944, 950, 954, 962, 981, 1004, 1022, 1032, 1060, 1074, 1075, 1177, 1201, 1223, 1246, 1253, 1279, 1289, 1292, 1344, 1358, 1398, 1403, 1408, 1417, 1436, 1458, 1485, 1490, 1491, 1497, 1500, 1503, 1513, 1519, 1521, 1525, 1530, 1537, 3014, 3032, 3032, 3035, 3037, 3043, 3047, 3053, 3095, 3101, 3102, 3105, 3108, 3112, 3114, 3118, 3120, 3121, 3123, 3857
Zero-point energy: 732 kJ/mol
Entropy at 298.15 K (vibrations below 60 cm^-1 counted as 60): 445.9 J/(mol K)
Rotational constants (GHz): 1.973, 0.795, 0.754

**CC(C)(C)C(C)(C)CCc1ccccc1, C15H24**

Harmonic vibrations (cm^-1): 23, 35, 59, 100, 141, 173, 219, 233, 257, 267, 286, 300, 314, 327, 335, 365, 376, 386, 392, 396, 410, 464, 471, 501, 524, 588, 629, 688, 712, 763, 773, 812, 839, 858, 898, 926, 943, 950, 954, 960, 972, 986, 993, 1003, 1018, 1019, 1037, 1050, 1057, 1065, 1094, 1145, 1173, 1181, 1197, 1221, 1230, 1238, 1268, 1279, 1283, 1315, 1332, 1345, 1365, 1385, 1398, 1403, 1407, 1416, 1435, 1479, 1487, 1489, 1490, 1494, 1496, 1501, 1508, 1513, 1519, 1521, 1525, 1531, 1533, 1632, 1654, 3027, 3032, 3033, 3035, 3037, 3042, 3047, 3070, 3096, 3100, 3101, 3107, 3108, 3112, 3112, 3118, 3118, 3120, 3122, 3164, 3166, 3184, 3192, 3206
Zero-point energy: 932 kJ/mol
Entropy at 298.15 K (vibrations below 60 cm^-1 counted as 60): 519.0 J/(mol K)
Rotational constants (GHz): 1.287, 0.265, 0.263

**CC(C)(C)C(C)(C)CCl, C8H17Cl**

Harmonic vibrations (cm^-1): 97, 120, 180, 236, 260, 262, 269, 287, 304, 317, 341, 369, 378, 384, 392, 457, 466, 510, 683, 758, 822, 891, 904, 948, 952, 959, 966, 986, 1020, 1050, 1054, 1148, 1178, 1224, 1248, 1271, 1289, 1305, 1325, 1400, 1405, 1409, 1419, 1437, 1481, 1488, 1490, 1495, 1496, 1504, 1514, 1518, 1520, 1527, 1530, 3033, 3035, 3038, 3043, 3048, 3094, 3102, 3104, 3110, 3112, 3118, 3120, 3122, 3126, 3128, 3130, 3161
Zero-point energy: 621 kJ/mol
Entropy at 298.15 K (vibrations below 60 cm^-1 counted as 60): 420.1 J/(mol K)
Rotational constants (GHz): 2.173, 0.843, 0.821

**CC(C)(C)C(C)(C)CO, C8H18O**

Harmonic vibrations (cm^-1): 109, 142, 211, 239, 258, 265, 273, 299, 309, 319, 342, 347, 369, 377, 386, 399, 458, 470, 538, 700, 807, 899, 922, 948, 950, 957, 965, 986, 1016, 1047, 1054, 1078, 1152, 1190, 1224, 1245, 1285, 1291, 1301, 1382, 1396, 1405, 1407, 1412, 1425, 1438, 1488, 1490, 1493, 1497, 1505, 1509, 1516, 1518, 1523, 1530, 1532, 3022, 3031, 3033, 3034, 3037, 3042, 3100, 3101, 3103, 3108, 3110, 3114, 3116, 3118, 3119, 3121, 3123, 3851
Zero-point energy: 657 kJ/mol
Entropy at 298.15 K (vibrations below 60 cm^-1 counted as 60): 415.0 J/(mol K)
Rotational constants (GHz): 2.193, 1.185, 1.152